Conformers (computed, isolated molecules, atoms numbered as in the SMILES, hydrogens last, ±0.4 kJ/mol)

N[C@H](OC(F)(F)F)[C@@H]1OCCC[C@H]1F:

conformer: shape, ΔE (kJ/mol)
1: H15-N1-C2-O3 -61°; N1-C2-O3-C4 93°; C2-O3-C4-F5 -174°; N1-C2-C8-O9 55°, 0.00
2: H15-N1-C2-O3 -65°; N1-C2-O3-C4 104°; C2-O3-C4-F5 -175°; N1-C2-C8-O9 -65°; C2 on C8 equatorial; F14 on C13 equatorial, 3.76
3: H15-N1-C2-O3 -57°; N1-C2-O3-C4 170°; C2-O3-C4-F5 81°; N1-C2-C8-O9 57°, 6.10
4: H15-N1-C2-O3 65°; N1-C2-O3-C4 94°; C2-O3-C4-F5 -173°; N1-C2-C8-O9 -164°, 7.12
5: H15-N1-C2-O3 -65°; N1-C2-O3-C4 93°; C2-O3-C4-F5 66°; N1-C2-C8-O9 47°, 8.69

N[C@H](OC(F)(F)F)[C@@H]1OCCC[C@@H]1F:

1: H15-N1-C2-O3 -55°; N1-C2-O3-C4 89°; C2-O3-C4-F5 -178°; N1-C2-C8-O9 -20°; C2 on C8 axial; F14 on C13 equatorial, 0.00
2: H15-N1-C2-O3 -70°; N1-C2-O3-C4 98°; C2-O3-C4-F5 -55°; N1-C2-C8-O9 176°, 5.09
3: H15-N1-C2-O3 -63°; N1-C2-O3-C4 91°; C2-O3-C4-F5 65°; N1-C2-C8-O9 30°; C2 on C8 axial; F14 on C13 equatorial, 5.57
4: H15-N1-C2-O3 61°; N1-C2-O3-C4 88°; C2-O3-C4-F5 -57°; N1-C2-C8-O9 -50°, 6.95

N[C@H](OC(F)(F)F)c1[nH]nnc1OC1CCCCCC1:

1: H21-N1-C2-O3 -71°; N1-C2-O3-C4 98°; C2-O3-C4-F5 -176°; N1-C2-C8-N9 -18°; N11-C12-O13-C14 14°, 0.00
2: H21-N1-C2-O3 178°; N1-C2-O3-C4 146°; C2-O3-C4-F5 177°; N1-C2-C8-N9 41°; N11-C12-O13-C14 -1°, 11.04
3: H21-N1-C2-O3 -70°; N1-C2-O3-C4 97°; C2-O3-C4-F5 -56°; N1-C2-C8-N9 -19°; N11-C12-O13-C14 12°, 12.02
4: H21-N1-C2-O3 -66°; N1-C2-O3-C4 97°; C2-O3-C4-F5 -55°; N1-C2-C8-N9 39°; N11-C12-O13-C14 -9°, 12.79
5: H21-N1-C2-O3 -63°; N1-C2-O3-C4 149°; C2-O3-C4-F5 178°; N1-C2-C8-N9 43°; N11-C12-O13-C14 -8°, 13.89

N[C@H](OC(F)(F)F)c1ccccc1OCCCl:

1: H18-N1-C2-O3 61°; N1-C2-O3-C4 130°; C2-O3-C4-F5 -62°; N1-C2-C8-C9 -122°; C12-C13-O14-C15 5°, 0.00
2: H18-N1-C2-O3 54°; N1-C2-O3-C4 88°; C2-O3-C4-F5 -57°; N1-C2-C8-C9 10°; C12-C13-O14-C15 1°, 1.08
3: H18-N1-C2-O3 65°; N1-C2-O3-C4 140°; C2-O3-C4-F5 176°; N1-C2-C8-C9 91°; C12-C13-O14-C15 -5°, 5.44
4: H18-N1-C2-O3 65°; N1-C2-O3-C4 142°; C2-O3-C4-F5 177°; N1-C2-C8-C9 90°; C12-C13-O14-C15 26°, 8.51
5: H18-N1-C2-O3 -58°; N1-C2-O3-C4 -82°; C2-O3-C4-F5 -81°; N1-C2-C8-C9 13°; C12-C13-O14-C15 6°, 10.33

N[C@H](OC(F)(F)F)n1ncc2ccccc21:

1: H17-N1-C2-O3 72°; N1-C2-O3-C4 172°; C2-O3-C4-F5 -47°; N1-C2-N8-N9 47°, 0.00
2: H17-N1-C2-O3 -57°; N1-C2-O3-C4 163°; C2-O3-C4-F5 68°; N1-C2-N8-N9 -109°, 5.96
3: H17-N1-C2-O3 81°; N1-C2-O3-C4 -74°; C2-O3-C4-F5 -71°; N1-C2-N8-N9 31°, 6.50
4: H17-N1-C2-O3 82°; N1-C2-O3-C4 93°; C2-O3-C4-F5 -57°; N1-C2-N8-N9 28°, 7.18

N[C@H](O[C@@H]1CCCCNCC1)c1ccc[nH]1:

1: H17-N1-C2-O3 -51°; N1-C2-O3-C4 163°; C2-O3-C4-C5 -80°; N1-C2-C12-C13 -89°, 0.00
2: H17-N1-C2-O3 -54°; N1-C2-O3-C4 -63°; C2-O3-C4-C5 -132°; N1-C2-C12-C13 -14°, 1.54
3: H17-N1-C2-O3 -64°; N1-C2-O3-C4 79°; C2-O3-C4-C5 -146°; N1-C2-C12-C13 -32°, 3.12
4: H17-N1-C2-O3 -60°; N1-C2-O3-C4 152°; C2-O3-C4-C5 -88°; N1-C2-C12-C13 141°, 8.81
5: H17-N1-C2-O3 -55°; N1-C2-O3-C4 -59°; C2-O3-C4-C5 -135°; N1-C2-C12-C13 -14°, 9.38